**Effects of one substituent (calculated, isolated molecules, 298.15 K, ±0.5 kcal/mol)**

Bond dissociation enthalpy

substituent    molecule                        product                                 bond dissociation enthalpy (kcal/mol)
H              NC(=S)N[N+](=O)[O-]             NC(=S)[N][N+](=O)[O-] + [H]             88.5
4-aminophenyl  Nc1ccc(NC(=S)N[N+](=O)[O-])cc1  Nc1ccc(NC(=S)[N][N+](=O)[O-])cc1 + [H]  88.3
dimethylamino  CN(C)NC(=S)N[N+](=O)[O-]        CN(C)NC(=S)[N][N+](=O)[O-] + [H]        86.9
cyclopropyl    O=[N+]([O-])NC(=S)NC1CC1        O=[N+]([O-])[N]C(=S)NC1CC1 + [H]        87.9
fluoromethyl   O=[N+]([O-])NC(=S)NCF           O=[N+]([O-])[N]C(=S)NCF + [H]           88.5
cyano          N#CNC(=S)N[N+](=O)[O-]          N#CNC(=S)[N][N+](=O)[O-] + [H]          87.6

Proton affinity

substituent  molecule                            product                                 proton affinity (kcal/mol)
hydroxy      O=[N+]([O-])c1ccc2ccc(O)nc2c1       O=[N+]([O-])c1ccc2ccc(O)[nH+]c2c1       213.7
carboxy      O=C(O)c1ccc2ccc([N+](=O)[O-])cc2n1  O=C(O)c1ccc2ccc([N+](=O)[O-])cc2[nH+]1  214.4
formyl       O=Cc1ccc2ccc([N+](=O)[O-])cc2n1     O=Cc1ccc2ccc([N+](=O)[O-])cc2[nH+]1     213.1
aminomethyl  NCc1ccc2ccc([N+](=O)[O-])cc2n1      NCc1ccc2ccc([N+](=O)[O-])cc2[nH+]1      229.3
carbamoyl    NC(=O)c1ccc2ccc([N+](=O)[O-])cc2n1  NC(=O)c1ccc2ccc([N+](=O)[O-])cc2[nH+]1  215.3
bromo        O=[N+]([O-])c1ccc2ccc(Br)nc2c1      O=[N+]([O-])c1ccc2ccc(Br)[nH+]c2c1      212.6
fluoro       O=[N+]([O-])c1ccc2ccc(F)nc2c1       O=[N+]([O-])c1ccc2ccc(F)[nH+]c2c1       207.5
ethyl        CCc1ccc2ccc([N+](=O)[O-])cc2n1      CCc1ccc2ccc([N+](=O)[O-])cc2[nH+]1      223.4